Calculated isomers (isolated molecules, 298.15 K, ±0.011 eV)

C10H7BrF3NO:

isomer	enthalpy above the lowest of these (eV)
O=C(CBr)/N=C\c1ccc(C(F)(F)F)cc1	0.139
O=C(CBr)/N=C/c1ccc(C(F)(F)F)cc1	0.000

C14H19NO5S2:

isomer	enthalpy above the lowest of these (eV)
C=CCSc1cc(/C=C\S(=O)(=O)[C@]2(C)C[C@H](CO)NO2)co1	0.154
C=CCSc1cc(/C=C\S(=O)(=O)[C@]2(C)C[C@@H](CO)NO2)co1	0.073
C=CCSc1cc(/C=C/S(=O)(=O)[C@]2(C)C[C@H](CO)NO2)co1	0.026
C=CCSc1cc(/C=C/S(=O)(=O)[C@]2(C)C[C@@H](CO)NO2)co1	0.000

C12H22OS2:

isomer	enthalpy above the lowest of these (eV)
OCC[C@H]1CCSCC[C@H]2CSCC[C@@H]12	0.282
OCC[C@H]1CCSCC[C@H]2CSCC[C@H]12	0.229
OCC[C@H]1CCSCC[C@@H]2CSCC[C@H]12	0.058
OCC[C@H]1CCSCC[C@@H]2CSCC[C@@H]12	0.000

C17H22N2O:

isomer	enthalpy above the lowest of these (eV)
C(#C[C@H]1CCCN[C@H]2CCCCO[C@H]12)c1cccnc1	0.123
C(#C[C@H]1CCCN[C@H]2CCCCO[C@@H]12)c1cccnc1	0.103
C(#C[C@H]1CCCN[C@@H]2CCCCO[C@@H]12)c1cccnc1	0.057
C(#C[C@H]1CCCN[C@@H]2CCCCO[C@H]12)c1cccnc1	0.000

C9H14FNO:

isomer	enthalpy above the lowest of these (eV)
C=C[C@H]1CCC[C@](F)(/C=N\O)C1	0.151
C=C[C@H]1CCC[C@@](F)(/C=N\O)C1	0.052
C=C[C@H]1CCC[C@@](F)(/C=N/O)C1	0.000

C4H3F3N4O:

isomer	enthalpy above the lowest of these (eV)
O/N=C\c1nn[nH]c1C(F)(F)F	0.082
O/N=C/c1nn[nH]c1C(F)(F)F	0.000